**Enthalpies of isomers (calculated, gas phase, 298.15 K, ±1 kJ/mol)**

**C8H9NO3**

isomer	ΔH relative to the lowest isomer listed (kJ/mol)
N[C@H]1C(=O)OC[C@H]1c1ccco1	6.1
N[C@H]1C(=O)OC[C@@H]1c1ccco1	0.0

**C12H21NO**

isomer	ΔH relative to the lowest isomer listed (kJ/mol)
C=C[C@H](C[C@@H](C=C)C(C)C)NC(C)=O	0.9
C=C[C@@H](C[C@@H](C=C)C(C)C)NC(C)=O	0.0